**Reaction enthalpies from bond strengths, calculated (isolated molecules, 298.15 K, bond dissociation enthalpies in kcal/mol, ±0.5 kcal/mol)**

CC(C)CC(O)[SiH3] + ClCl (chlorine) -> CC(C)C(Cl)C(O)[SiH3] + Cl (hydrogen chloride); broken C-H in CC(C)CC(O)[SiH3] 97.2, Cl-Cl in ClCl (chlorine) 57.8; formed C-Cl in CC(C)C(Cl)C(O)[SiH3] 85.2, H-Cl in Cl (hydrogen chloride) 103.0; ΔH 155.0 - 188.2 = -33.2 kcal/mol